Calculated bond dissociation enthalpies (gas phase, 298.15 K, ±0.6 kcal/mol):

C#Cc1ccc2cccc(NC(C)=O)c2c1:

| bond | radicals formed | bond dissociation enthalpy (kcal/mol) |
| --- | --- | --- |
| C-C | [C]#C + CC(=O)Nc1cccc2cc[c]cc12 | 140.1 |
| C-H | [C]#Cc1ccc2cccc(NC(C)=O)c2c1 + hydrogen atom ([H]) | 129.5 |
| C-H | C#Cc1[c]cc2cccc(NC(C)=O)c2c1 + hydrogen atom ([H]) | 114.2 |
| C-H | C#Cc1ccc2[c]ccc(NC(C)=O)c2c1 + hydrogen atom ([H]) | 113.8 |
| C-H | C#Cc1c[c]c2cccc(NC(C)=O)c2c1 + hydrogen atom ([H]) | 113.3 |
| C-H | C#Cc1ccc2cc[c]c(NC(C)=O)c2c1 + hydrogen atom ([H]) | 112.9 |
| C-H | C#Cc1ccc2c[c]cc(NC(C)=O)c2c1 + hydrogen atom ([H]) | 112.8 |
| C-H | C#Cc1[c]c2c(NC(C)=O)cccc2cc1 + hydrogen atom ([H]) | 111.0 |
| C-N | C#Cc1ccc2ccc[c]c2c1 + CC([NH])=O | 108.8 |
| C-H | C#Cc1ccc2cccc(NC([CH2])=O)c2c1 + hydrogen atom ([H]) | 99.1 |
| N-H | C#Cc1ccc2cccc([N]C(C)=O)c2c1 + hydrogen atom ([H]) | 91.3 |
| C-C | C#Cc1ccc2cccc(N[C]=O)c2c1 + methyl radical ([CH3]) | 88.0 |
| C-N | C#Cc1ccc2cccc([NH])c2c1 + acetyl radical (C[C]=O) | 77.9 |

C#Cc1ccc2cccc(OC)c2c1:

| bond | radicals formed | bond dissociation enthalpy (kcal/mol) |
| --- | --- | --- |
| C-C | [C]#C + COc1cccc2cc[c]cc12 | 140.0 |
| C-H | [C]#Cc1ccc2cccc(OC)c2c1 + hydrogen atom ([H]) | 129.3 |
| C-H | C#Cc1[c]c2c(OC)cccc2cc1 + hydrogen atom ([H]) | 115.0 |
| C-H | C#Cc1ccc2[c]ccc(OC)c2c1 + hydrogen atom ([H]) | 114.0 |
| C-H | C#Cc1[c]cc2cccc(OC)c2c1 + hydrogen atom ([H]) | 114.0 |
| C-H | C#Cc1c[c]c2cccc(OC)c2c1 + hydrogen atom ([H]) | 113.3 |
| C-H | C#Cc1ccc2cc[c]c(OC)c2c1 + hydrogen atom ([H]) | 112.9 |
| C-H | C#Cc1ccc2c[c]cc(OC)c2c1 + hydrogen atom ([H]) | 112.5 |
| C-O | C#Cc1ccc2ccc[c]c2c1 + methoxy radical (C[O]) | 102.8 |
| C-H | C#Cc1ccc2cccc(O[CH2])c2c1 + hydrogen atom ([H]) | 98.0 |
| C-O | C#Cc1ccc2cccc([O])c2c1 + methyl radical ([CH3]) | 59.5 |